Bonds broken and formed, computed (gas phase, 298.15 K, bond dissociation enthalpies in kcal/mol, ±0.6 kcal/mol)

CSCC(=O)CCO + hydrogen bromide, Br -> O=C(CBr)CCO + methanethiol, CS; broken C-S in CSCC(=O)CCO 67.7, Br-H in hydrogen bromide, Br 87.2; formed C-Br in O=C(CBr)CCO 62.2, S-H in methanethiol, CS 86.1; ΔH 154.9 - 148.3 = 6.6 kcal/mol

C[Si](C)(C)CC(=O)CC(O)Cc1ccccc1 + hydrogen, [H][H] -> benzene, c1ccccc1 + CC(O)CC(=O)C[Si](C)(C)C; broken C-C in C[Si](C)(C)CC(=O)CC(O)Cc1ccccc1 106.3, H-H in hydrogen, [H][H] 104.1; formed C-H in benzene, c1ccccc1 112.6, C-H in CC(O)CC(=O)C[Si](C)(C)C 103.7; ΔH 210.4 - 216.3 = -5.9 kcal/mol